## Electron affinities of radicals (computed, gas phase, 298.15 K, ±0.6 kcal/mol)

{"radical": "[CH2]C(=O)OC1CCCC(OC(C)=O)N1", "anion": "[CH2-]C(=O)OC1CCCC(OC(C)=O)N1", "electron_affinity_kcal_per_mol": 46.6}
{"radical": "O=C1OC(Cl)C[C]1Cc1ccccc1", "anion": "O=C1OC(Cl)C[C-]1Cc1ccccc1", "electron_affinity_kcal_per_mol": 51.7}
{"radical": "O=C1[CH]C(O)CCN1F", "anion": "O=C1[CH-]C(O)CCN1F", "electron_affinity_kcal_per_mol": 55.4}
{"radical": "[O]C1CCN(F)C(=O)C1", "anion": "O=C1CC([O-])CCN1F", "electron_affinity_kcal_per_mol": 63.3}
{"radical": "[CH2]S(=O)(=O)C1C(=O)NC(=O)C1CCl", "anion": "[CH2-]S(=O)(=O)C1C(=O)NC(=O)C1CCl", "electron_affinity_kcal_per_mol": 66.7}
{"radical": "COC(=O)[CH]C(=O)O", "anion": "COC(=O)[CH-]C(=O)O", "electron_affinity_kcal_per_mol": 71.1}
{"radical": "CS(=O)(=O)[C]1C(=O)NC(=O)C1CCl", "anion": "CS(=O)(=O)[C-]1C(=O)NC(=O)C1CCl", "electron_affinity_kcal_per_mol": 80.9}
{"radical": "COC(=O)CC([O])=O", "anion": "COC(=O)CC(=O)[O-]", "electron_affinity_kcal_per_mol": 87.3}
{"radical": "CS(=O)(=O)C1C(=O)[N]C(=O)C1CCl", "anion": "CS(=O)(=O)C1C(=O)[N-]C(=O)C1CCl", "electron_affinity_kcal_per_mol": 111.1}